Computed geometry and vibrations of C=C(C)C/C=C/S, C6H10S (gas phase, Å, at the energy minimum)

Frequencies (harmonic, cm-1): 54, 64, 134, 181, 236, 258, 284, 348, 398, 458, 551, 727, 758, 780, 855, 915, 924, 959, 964, 996, 1032, 1066, 1103, 1199, 1289, 1305, 1321, 1346, 1414, 1451, 1477, 1489, 1503, 1670, 1706, 2705, 3026, 3030, 3077, 3092, 3130, 3141, 3143, 3168, 3229
Zero-point energy: 371 kJ/mol
Entropy at 298.15 K (vibrations below 60 cm^-1 counted as 60): 390.8 J/(mol K)
Rotational constants (GHz): 5.611, 0.829, 0.784

17
C=C(C)C/C=C/S
H 1.48 0.77 -0.89
H 1.54 3.06 -1.61
H -0.44 -3.12 -0.81
H 0.02 0.11 1.74
C 0.55 -0.23 0.85
C 0.51 2.21 0.29
H -2.26 -0.60 0.69
C 0.90 0.96 0.00
S 0.85 3.66 -0.63
H -1.68 0.16 -0.78
H 1.47 -0.72 1.18
H -2.22 -1.52 -0.82
H -0.07 2.41 1.18
C -1.69 -0.78 -0.23
H 1.18 -2.72 -0.00
C 0.17 -2.42 -0.26
C -0.30 -1.22 0.10